Conformers (calculated, gas phase, atoms numbered as in the SMILES, hydrogens last, ±0.1 kcal/mol):

**C#CCOc1cc(S(=O)(=O)C[N+](=O)[O-])c(C(F)(F)F)[nH]1**

conformer: shape | ΔE (kcal/mol)
- 1: C2-C3-O4-C5 -65°; C3-O4-C5-C6 -6°; C6-C7-S8-O9 -18°; C7-S8-C11-N12 -60°; S8-C11-N12-O13 87° | 0.00
- 2: C2-C3-O4-C5 -72°; C3-O4-C5-C6 3°; C6-C7-S8-O9 15°; C7-S8-C11-N12 64°; S8-C11-N12-O13 -80° | 0.18
- 3: C2-C3-O4-C5 -179°; C3-O4-C5-C6 -2°; C6-C7-S8-O9 -14°; C7-S8-C11-N12 -68°; S8-C11-N12-O13 -103° | 0.83
- 4: C2-C3-O4-C5 70°; C3-O4-C5-C6 3°; C6-C7-S8-O9 166°; C7-S8-C11-N12 -62°; S8-C11-N12-O13 85° | 1.16
- 5: C2-C3-O4-C5 -71°; C3-O4-C5-C6 3°; C6-C7-S8-O9 29°; C7-S8-C11-N12 -62°; S8-C11-N12-O13 86° | 1.21

**CO[C@H]1N[C@@H](/C=N/O)CO1**

- 1: C1-O2-C3-N4 176°; N4-C5-C6-N7 -121°; C6-N7-O8-H18 180° | 0.00
- 2: C1-O2-C3-N4 176°; N4-C5-C6-N7 -120°; C6-N7-O8-H18 -180° | 0.11
- 3: C1-O2-C3-N4 172°; N4-C5-C6-N7 6°; C6-N7-O8-H18 179° | 0.18

**CO[C@H]1N[C@@H](/C=N\O)CO1**

- 1: C1-O2-C3-N4 -177°; N4-C5-C6-N7 -175°; C6-N7-O8-H18 179° | 0.00
- 2: C1-O2-C3-N4 70°; N4-C5-C6-N7 -176°; C6-N7-O8-H18 180° | 0.71
- 3: C1-O2-C3-N4 172°; N4-C5-C6-N7 -171°; C6-N7-O8-H18 178° | 0.89

**Cc1ccc(CN)n1[C@H]([C@H](C)O)N(C)C**

- 1: C4-C5-C6-N7 84°; C5-C6-N7-H23 -166°; C5-N8-C9-C10 69°; N8-C9-C10-C11 37°; C9-C10-O12-H30 -26°; hydrogen bond N7-H···O12 2.15 Å; hydrogen bond O12-H···N13 2.10 Å | 0.00
- 2: C4-C5-C6-N7 -93°; C5-C6-N7-H23 -69°; C5-N8-C9-C10 71°; N8-C9-C10-C11 44°; C9-C10-O12-H30 162° | 0.98
- 3: C4-C5-C6-N7 -114°; C5-C6-N7-H23 59°; C5-N8-C9-C10 -116°; N8-C9-C10-C11 40°; C9-C10-O12-H30 169° | 1.37
- 4: C4-C5-C6-N7 99°; C5-C6-N7-H23 62°; C5-N8-C9-C10 -95°; N8-C9-C10-C11 45°; C9-C10-O12-H30 163° | 2.40
- 5: C4-C5-C6-N7 -107°; C5-C6-N7-H23 -71°; C5-N8-C9-C10 -88°; N8-C9-C10-C11 -84°; C9-C10-O12-H30 -180° | 3.75